## Effects of one substituent (calculated, isolated molecules, 298.15 K, ±0.5 kcal/mol)

### Deprotonation enthalpy

{"substituent": "methylsulfonyl", "molecule": "CC(=O)c1cc2cccc(S(C)(=O)=O)c2[nH]1", "product": "CC(=O)c1cc2cccc(S(C)(=O)=O)c2[n-]1", "deprotonation_enthalpy_kcal_per_mol": 331.9}
{"substituent": "acetoxy", "molecule": "CC(=O)Oc1cccc2cc(C(C)=O)[nH]c12", "product": "CC(=O)Oc1cccc2cc(C(C)=O)[n-]c12", "deprotonation_enthalpy_kcal_per_mol": 335.5}
{"substituent": "nitro", "molecule": "CC(=O)c1cc2cccc([N+](=O)[O-])c2[nH]1", "product": "CC(=O)c1cc2cccc([N+](=O)[O-])c2[n-]1", "deprotonation_enthalpy_kcal_per_mol": 336.4}
{"substituent": "formyl", "molecule": "CC(=O)c1cc2cccc(C=O)c2[nH]1", "product": "CC(=O)c1cc2cccc(C=O)c2[n-]1", "deprotonation_enthalpy_kcal_per_mol": 337.4}
{"substituent": "acetyl", "molecule": "CC(=O)c1cc2cccc(C(C)=O)c2[nH]1", "product": "CC(=O)c1cc2cccc(C(C)=O)c2[n-]1", "deprotonation_enthalpy_kcal_per_mol": 338.2}
{"substituent": "ethynyl", "molecule": "C#Cc1cccc2cc(C(C)=O)[nH]c12", "product": "C#Cc1cccc2cc(C(C)=O)[n-]c12", "deprotonation_enthalpy_kcal_per_mol": 339.9}
{"substituent": "isopropyl", "molecule": "CC(=O)c1cc2cccc(C(C)C)c2[nH]1", "product": "CC(=O)c1cc2cccc(C(C)C)c2[n-]1", "deprotonation_enthalpy_kcal_per_mol": 340.4}
{"substituent": "cyclopropyl", "molecule": "CC(=O)c1cc2cccc(C3CC3)c2[nH]1", "product": "CC(=O)c1cc2cccc(C3CC3)c2[n-]1", "deprotonation_enthalpy_kcal_per_mol": 340.8}
{"substituent": "dimethylamino", "molecule": "CC(=O)c1cc2cccc(N(C)C)c2[nH]1", "product": "CC(=O)c1cc2cccc(N(C)C)c2[n-]1", "deprotonation_enthalpy_kcal_per_mol": 341.6}
{"substituent": "methoxy", "molecule": "COc1cccc2cc(C(C)=O)[nH]c12", "product": "COc1cccc2cc(C(C)=O)[n-]c12", "deprotonation_enthalpy_kcal_per_mol": 342.3}
{"substituent": "methylthio", "molecule": "CSc1cccc2cc(C(C)=O)[nH]c12", "product": "CSc1cccc2cc(C(C)=O)[n-]c12", "deprotonation_enthalpy_kcal_per_mol": 342.3}
{"substituent": "methoxycarbonyl", "molecule": "COC(=O)c1cccc2cc(C(C)=O)[nH]c12", "product": "COC(=O)c1cccc2cc(C(C)=O)[n-]c12", "deprotonation_enthalpy_kcal_per_mol": 343.2}

{"substituent": "formyl", "molecule": "O=CCNC(=O)NCS", "product": "O=CC[N-]C(=O)NCS", "deprotonation_enthalpy_kcal_per_mol": 345.7}
{"substituent": "hydroxymethyl", "molecule": "O=C(NCS)NCCO", "product": "O=C([N-]CCO)NCS", "deprotonation_enthalpy_kcal_per_mol": 346.1}
{"substituent": "ethynyl", "molecule": "C#CCNC(=O)NCS", "product": "C#CC[N-]C(=O)NCS", "deprotonation_enthalpy_kcal_per_mol": 348.2}
{"substituent": "hydroxy", "molecule": "O=C(NCO)NCS", "product": "O=C([N-]CO)NCS", "deprotonation_enthalpy_kcal_per_mol": 348.3}
{"substituent": "acetoxy", "molecule": "CC(=O)OCNC(=O)NCS", "product": "CC(=O)OC[N-]C(=O)NCS", "deprotonation_enthalpy_kcal_per_mol": 348.6}
{"substituent": "benzyl", "molecule": "O=C(NCS)NCCc1ccccc1", "product": "O=C([N-]CCc1ccccc1)NCS", "deprotonation_enthalpy_kcal_per_mol": 350.3}
{"substituent": "vinyl", "molecule": "C=CCNC(=O)NCS", "product": "C=CC[N-]C(=O)NCS", "deprotonation_enthalpy_kcal_per_mol": 351.7}
{"substituent": "amino", "molecule": "NCNC(=O)NCS", "product": "NC[N-]C(=O)NCS", "deprotonation_enthalpy_kcal_per_mol": 351.8}
{"substituent": "isopropyl", "molecule": "CC(C)CNC(=O)NCS", "product": "CC(C)C[N-]C(=O)NCS", "deprotonation_enthalpy_kcal_per_mol": 352.6}
{"substituent": "methyl", "molecule": "CCNC(=O)NCS", "product": "CC[N-]C(=O)NCS", "deprotonation_enthalpy_kcal_per_mol": 354.2}
{"substituent": "methoxy", "molecule": "COCNC(=O)NCS", "product": "COC[N-]C(=O)NCS", "deprotonation_enthalpy_kcal_per_mol": 354.4}
{"substituent": "H", "molecule": "CNC(=O)NCS", "product": "C[N-]C(=O)NCS", "deprotonation_enthalpy_kcal_per_mol": 354.8}

### Proton affinity

{"substituent": "carbamoyl", "molecule": "CC(=O)NCC(=N)C(N)=O", "product": "CC(=O)NCC(=[NH2+])C(N)=O", "proton_affinity_kcal_per_mol": 218.3}
{"substituent": "H", "molecule": "CC(=O)NCC=N", "product": "CC(=O)NCC=[NH2+]", "proton_affinity_kcal_per_mol": 222.1}
{"substituent": "4-nitrophenyl", "molecule": "CC(=O)NCC(=N)c1ccc([N+](=O)[O-])cc1", "product": "CC(=O)NCC(=[NH2+])c1ccc([N+](=O)[O-])cc1", "proton_affinity_kcal_per_mol": 225.2}
{"substituent": "silyl", "molecule": "CC(=O)NCC(=N)[SiH3]", "product": "CC(=O)NCC(=[NH2+])[SiH3]", "proton_affinity_kcal_per_mol": 226.8}
{"substituent": "oxiranyl", "molecule": "CC(=O)NCC(=N)C1CO1", "product": "CC(=O)NCC(=[NH2+])C1CO1", "proton_affinity_kcal_per_mol": 229.1}
{"substituent": "methoxy", "molecule": "COC(=N)CNC(C)=O", "product": "COC(=[NH2+])CNC(C)=O", "proton_affinity_kcal_per_mol": 230.1}
{"substituent": "hydroxy", "molecule": "CC(=O)NCC(=N)O", "product": "CC(=O)NCC(=[NH2+])O", "proton_affinity_kcal_per_mol": 230.6}
{"substituent": "4-methoxyphenyl", "molecule": "COc1ccc(C(=N)CNC(C)=O)cc1", "product": "COc1ccc(C(=[NH2+])CNC(C)=O)cc1", "proton_affinity_kcal_per_mol": 237.5}
{"substituent": "dimethylamino", "molecule": "CC(=O)NCC(=N)N(C)C", "product": "CC(=O)NCC(=[NH2+])N(C)C", "proton_affinity_kcal_per_mol": 242.9}